**Computed electron affinities of radicals (isolated molecules, 298.15 K, ±2 kJ/mol)**

radical: anion, electron affinity (kJ/mol)
- [CH2]C(=O)ON=CC1CC1: [CH2-]C(=O)ON=CC1CC1, 181.0
- [CH2]C(=O)ON=CCC#N: [CH2-]C(=O)ON=CCC#N, 229.6
- CC(=O)ON=C[CH]C#N: CC(=O)ON=C[CH-]C#N, 274.1
- C=CCC#C[CH]C(=O)O: C=CCC#C[CH-]C(=O)O, 195.4
- C=CCC#CCC([O])=O: C=CCC#CCC(=O)[O-], 354.1
- [O]C(=O)CC(F)(F)F: O=C([O-])CC(F)(F)F, 380.7
- O=C(O)[CH]C(F)(F)F: O=C(O)[CH-]C(F)(F)F, 273.0
- Cc1ccnc([O])c1F: Cc1ccnc([O-])c1F, 270.3